## Vibrations, computed (gas phase, harmonic)

### O=C(CCc1ccccc1)c1ccco1, C13H12O2

Vibrational wavenumbers, cm⁻¹: 25, 40, 54, 73, 100, 160, 205, 211, 316, 356, 391, 412, 495, 500, 556, 596, 611, 629, 639, 711, 748, 766, 768, 784, 851, 859, 882, 900, 902, 924, 948, 974, 987, 1004, 1015, 1019, 1028, 1050, 1078, 1102, 1120, 1168, 1176, 1194, 1199, 1216, 1236, 1261, 1307, 1332, 1352, 1365, 1375, 1424, 1482, 1488, 1497, 1512, 1534, 1614, 1633, 1654, 1727, 3051, 3066, 3101, 3128, 3166, 3170, 3184, 3194, 3206, 3262, 3275, 3289
Zero-point energy: 572 kJ/mol
Entropy at 298.15 K (vibrations below 60 cm^-1 counted as 60): 470.5 J/(mol K)
Rotational constants (GHz): 0.844, 0.610, 0.447

### O=C(CCl)Cc1ccco1, C7H7ClO2

Vibrational wavenumbers, cm⁻¹: 35, 50, 69, 94, 179, 291, 326, 421, 469, 552, 610, 649, 722, 752, 771, 816, 832, 882, 899, 922, 950, 964, 1031, 1102, 1148, 1157, 1183, 1240, 1255, 1279, 1308, 1322, 1423, 1454, 1468, 1549, 1646, 1778, 3071, 3090, 3129, 3178, 3260, 3270, 3294
Zero-point energy: 334 kJ/mol
Entropy at 298.15 K (vibrations below 60 cm^-1 counted as 60): 411.4 J/(mol K)
Rotational constants (GHz): 1.763, 0.829, 0.650

### O=C(CCl)c1ccc(C(F)(F)F)cc1, C9H6ClF3O

Vibrational wavenumbers, cm⁻¹: 2, 36, 63, 79, 136, 152, 197, 244, 270, 356, 398, 410, 431, 492, 506, 573, 586, 601, 640, 671, 729, 752, 799, 810, 857, 877, 945, 984, 1008, 1034, 1060, 1093, 1130, 1165, 1185, 1208, 1212, 1280, 1315, 1338, 1342, 1359, 1441, 1481, 1554, 1626, 1666, 1747, 3098, 3180, 3205, 3207, 3219, 3220
Zero-point energy: 353 kJ/mol
Entropy at 298.15 K (vibrations below 60 cm^-1 counted as 60): 470.2 J/(mol K)
Rotational constants (GHz): 1.416, 0.269, 0.242

### O=C(CCl)c1cccs1, C6H5ClOS

Vibrational wavenumbers, cm⁻¹: 55, 67, 135, 169, 201, 346, 452, 473, 558, 577, 679, 684, 734, 769, 802, 863, 879, 928, 938, 1010, 1082, 1102, 1166, 1267, 1281, 1329, 1391, 1457, 1477, 1562, 1726, 3097, 3179, 3218, 3231, 3252
Zero-point energy: 252 kJ/mol
Entropy at 298.15 K (vibrations below 60 cm^-1 counted as 60): 390.8 J/(mol K)
Rotational constants (GHz): 2.215, 0.800, 0.630

### O=C(CF)COc1ccccc1, C9H9FO2

Vibrational wavenumbers, cm⁻¹: 41, 52, 64, 121, 167, 245, 272, 298, 378, 419, 440, 517, 539, 575, 619, 635, 705, 767, 791, 829, 837, 874, 906, 982, 1001, 1014, 1045, 1080, 1098, 1108, 1123, 1172, 1197, 1200, 1257, 1276, 1295, 1334, 1362, 1376, 1426, 1476, 1484, 1494, 1534, 1639, 1652, 1803, 3050, 3058, 3103, 3115, 3188, 3195, 3206, 3211, 3216
Zero-point energy: 430 kJ/mol
Entropy at 298.15 K (vibrations below 60 cm^-1 counted as 60): 432.6 J/(mol K)
Rotational constants (GHz): 1.744, 0.533, 0.516